# Computed geometry (isolated molecules, Å, at the energy minimum)

29
C12H15NO
O -0.965 -1.577 -1.861
C 0.273 -2.366 0.707
H -1.741 0.972 -2.209
H 0.515 -2.771 1.684
C 1.447 -2.235 -0.208
H 0.234 2.690 2.631
H -2.837 -0.167 0.402
H 2.647 1.550 -0.718
H 2.470 -0.813 0.830
H 2.467 2.407 1.599
H -1.798 2.115 1.359
H 1.680 -3.224 -0.610
C -0.824 1.986 0.903
C 0.527 1.340 -0.971
C -1.974 1.078 -1.151
C -0.736 1.495 -0.400
N 2.600 -1.785 0.576
C 1.676 1.668 -0.257
H -1.717 -2.060 1.273
H 1.200 -1.598 -1.058
H -3.379 -0.564 -1.235
H 0.607 0.955 -1.979
H 3.437 -1.826 0.012
H -2.749 1.839 -1.053
C -0.989 -1.979 0.476
C 0.320 2.311 1.622
C -2.519 -0.262 -0.637
C 1.576 2.151 1.043
C -1.446 -1.328 -0.770

Structure: NC/C=C\C(=O)CCc1ccccc1

45
C13H22N2O6S2
H -2.001 0.610 0.626
C -0.871 -2.005 -4.286
H 2.005 -3.479 -4.613
C 1.280 -0.897 -2.871
H 0.134 -2.468 -1.960
H -1.740 2.880 -0.250
H -2.326 -3.814 -3.942
C 0.021 -1.408 -2.198
H 1.163 0.159 -3.096
H -1.674 -1.732 -4.961
O -0.549 -0.935 1.760
H -0.252 0.822 5.162
O 1.886 -2.976 -3.803
H 3.087 0.264 2.763
N -0.899 2.540 3.039
H 2.144 -1.041 -2.223
C 0.313 0.885 4.236
H -0.642 -1.317 -0.212
O 0.319 -1.690 -4.950
H 1.000 1.728 4.316
H -0.140 3.013 0.436
S -0.990 -3.835 -4.011
C -0.997 1.038 0.546
H 2.231 -1.201 -4.794
C -1.708 2.990 1.913
H -1.786 4.075 1.972
C 2.137 -0.217 2.540
S 1.291 -0.624 4.102
H 1.612 0.477 0.582
H -2.711 2.581 2.041
H 1.513 1.718 1.807
C 1.299 0.667 1.609
C 1.488 -1.676 -4.154
C -0.698 1.109 3.093
O -1.947 0.546 3.424
H -0.079 -1.331 2.513
C -0.212 0.464 1.744
O -1.064 -1.275 -3.124
N -0.340 -0.748 -0.986
O -0.102 1.416 -1.653
C -1.120 2.555 0.584
C -0.431 0.601 -0.811
H -1.988 -0.311 2.986
H -0.008 3.016 3.037
H 2.351 -1.174 2.068

Structure: O=C(N[C@@H]1C[C@@H](O)O[C@@H](S)O1)[C@@H]1CCN[C@]2(O)CSCC[C@]12O

24
C10H10O4
C -0.655 0.264 -2.886
H 0.064 -3.112 -0.182
H -1.615 0.733 -3.091
C -1.617 -1.815 -0.095
C -0.078 1.502 2.323
C -0.170 0.261 1.693
H 2.469 0.547 -0.409
C -0.868 -1.043 -2.201
H 2.621 2.754 0.715
C 1.761 0.834 0.356
O -0.447 -2.113 -2.526
C 0.917 2.405 1.980
C -0.211 -2.201 0.342
H 0.978 3.362 2.475
H -0.100 0.108 -3.804
O 0.767 -1.248 0.014
H -0.961 -0.416 1.978
H -0.251 -2.399 1.413
C 1.838 2.063 0.991
O -1.692 -0.882 -1.105
O -2.604 -2.214 0.437
H -0.799 1.756 3.086
H -0.101 0.920 -2.215
C 0.756 -0.066 0.709

Structure: CC(=O)OC(=O)COc1ccccc1

12
C3H4ClN3S
C -0.821 -0.757 0.422
H -0.619 1.297 -1.343
Cl 0.966 -2.745 0.650
N 0.228 -0.012 0.052
H 1.161 -0.380 0.146
S -2.401 -0.286 0.309
C 0.038 1.323 -0.473
N 2.369 2.312 -1.139
H -0.434 1.965 0.271
C 1.337 1.882 -0.850
N -0.528 -1.973 1.011
H -1.296 -2.626 0.945

Structure: N#CCNC(=S)NCl